**Computed reaction enthalpies from bond strengths (gas phase, 298.15 K, bond dissociation enthalpies in kJ/mol, ±2 kJ/mol)**

CCCC=CC(=O)CCl + ClCl → Cl + CCCC=CC(=O)C(Cl)Cl; broken H-C in CCCC=CC(=O)CCl 374.2, Cl-Cl in ClCl 242.0; formed H-Cl in Cl 431.1, C-Cl in CCCC=CC(=O)C(Cl)Cl 294.4; ΔH 616.2 - 725.5 = -109.3 kJ/mol